Reaction enthalpies from bond strengths, computed (gas phase, 298.15 K, bond dissociation enthalpies in kJ/mol, from a machine-learned potential, ±2 kJ/mol):

NC1CC(Br)OC1=O + chlorine, ClCl → hydrogen chloride, Cl + NC1(Cl)CC(Br)OC1=O; broken H-C in NC1CC(Br)OC1=O 337, Cl-Cl in chlorine, ClCl 242; formed H-Cl in hydrogen chloride, Cl 431, C-Cl in NC1(Cl)CC(Br)OC1=O 277; ΔH 579 - 708 = -129 kJ/mol

NC1CC(C(=O)O)C(=O)O1 + hydrogen fluoride, F → NC1CC(F)C(=O)O1 + formic acid, O=CO; broken C-C in NC1CC(C(=O)O)C(=O)O1 362, F-H in hydrogen fluoride, F 570; formed C-F in NC1CC(F)C(=O)O1 434, C-H in formic acid, O=CO 412; ΔH 932 - 846 = 86 kJ/mol